Bond lengths and angles, computed (gas phase, atoms numbered as in the SMILES, hydrogens last):

CC(C)CC(=O)NCF:

bond	length (Å)
C1-C2	1.523
C2-C3	1.524
C2-C4	1.539
C4-C5	1.510
C5=O6	1.214
C5-N7	1.380
N7-C8	1.413
C8-F9	1.392

angle	value (degrees)
C1-C2-C3	110.9
C1-C2-C4	112.2
C3-C2-C4	111.6
C2-C4-C5	112.6
C4-C5-O6	123.1
C4-C5-N7	115.2
O6-C5-N7	121.8
C5-N7-C8	121.1
N7-C8-F9	111.0

CC/N=C\CC(=O)O:

bond	length (Å)
C1-C2	1.515
C2-N3	1.459
N3=C4	1.270
C4-C5	1.505
C5-C6	1.504
C6=O7	1.201
C6-O8	1.348

angle	value (degrees)
C1-C2-N3	110.2
C2-N3-C4	118.1
N3-C4-C5	125.6
C4-C5-C6	113.1
C5-C6-O7	126.2
C5-C6-O8	111.0
O7-C6-O8	122.8

C=C(CO/C=C/OC)SC:

bond	length (Å)
C1=C2	1.338
C2-C3	1.506
C3-O4	1.419
O4-C5	1.379
C5=C6	1.335
C6-O7	1.355
O7-C8	1.414
C2-S9	1.758
S9-C10	1.803

angle	value (degrees)
C1-C2-C3	121.3
C1-C2-S9	119.7
C3-C2-S9	119.0
C2-C3-O4	113.9
C3-O4-C5	113.1
O4-C5-C6	118.5
C5-C6-O7	126.9
C6-O7-C8	115.2
C2-S9-C10	102.4

C=C(CO/C=C\OC)SC:

bond	length (Å)
C1=C2	1.333
C2-C3	1.504
C3-O4	1.420
O4-C5	1.356
C5=C6	1.336
C6-O7	1.368
O7-C8	1.417
C2-S9	1.770
S9-C10	1.808

angle	value (degrees)
C1-C2-C3	123.9
C1-C2-S9	120.8
C3-C2-S9	115.0
C2-C3-O4	113.6
C3-O4-C5	119.1
O4-C5-C6	131.8
C5-C6-O7	126.1
C6-O7-C8	112.1
C2-S9-C10	101.3

FC(F)(F)C/C=C/c1cccc(Cl)c1:

bond	length (Å)
F1-C2	1.339
C2-F3	1.336
C2-F4	1.340
C2-C5	1.508
C5-C6	1.495
C6=C7	1.336
C7-C8	1.467
C8:C9	1.396
C9:C10	1.390
C10:C11	1.388
C11:C12	1.391
C12-Cl13	1.732
C12:C14	1.384
C14:C8	1.399

angle	value (degrees)
F1-C2-F3	107.3
F1-C2-F4	107.2
F1-C2-C5	111.1
F3-C2-F4	107.2
F3-C2-C5	112.1
F4-C2-C5	111.7
C2-C5-C6	112.4
C5-C6-C7	122.8
C6-C7-C8	126.5
C7-C8-C9	118.8
C7-C8-C14	122.5
C9-C8-C14	118.7
C8-C9-C10	120.9
C9-C10-C11	120.4

C[C@@H](O[C@@H]1CC[C@@H](S)CCS1)c1ccc(CO)cc1:

bond	length (Å)
C1-C2	1.514
C2-O3	1.429
O3-C4	1.403
C4-C5	1.517
C5-C6	1.528
C6-C7	1.536
C7-S8	1.830
C7-C9	1.531
C9-C10	1.520
C10-S11	1.810
C2-C12	1.510
C12:C13	1.389
C13:C14	1.394
C14:C15	1.390
C15-C16	1.505
C16-O17	1.420
C15:C18	1.398
C18:C19	1.386
S11-C4	1.831
C19:C12	1.398

angle	value (degrees)
C1-C2-O3	106.1
C1-C2-C12	112.6
O3-C2-C12	110.8
C2-O3-C4	114.0
O3-C4-C5	106.8
O3-C4-S11	110.4
C5-C4-S11	114.1
C4-C5-C6	116.8
C5-C6-C7	118.9
C6-C7-S8	109.6
C6-C7-C9	114.8
S8-C7-C9	113.7
C7-C9-C10	117.9
C9-C10-S11	115.0